Computed positions (Å), relaxed molecules. Atoms in no particular order

atom x y z
H1 0.481 -3.284 -2.781
C2 -1.506 -1.435 0.310
H3 -0.182 4.294 -0.415
C4 0.384 3.540 0.099
C5 0.515 -0.650 -0.683
H6 1.215 -0.460 1.335
H7 2.546 1.846 1.874
H8 0.291 -2.617 0.139
H9 -1.583 -4.004 -1.792
H10 -2.007 -2.236 0.851
C11 0.765 1.464 0.695
H12 -1.480 -1.905 -2.957
C13 -0.293 -1.936 -0.492
H14 0.019 -0.002 -1.411
C15 1.497 3.573 0.868
O16 -0.079 2.265 -0.020
C17 1.746 2.216 1.257
H18 2.068 4.447 1.126
H19 -0.881 -0.690 2.274
C20 0.460 0.013 0.704
H21 -1.591 0.540 1.244
H22 1.538 -0.815 -1.021
C23 -0.951 -0.340 1.245
H24 -2.237 -0.997 -0.373
Si25 -0.734 -2.827 -2.074

Bonds of each atom but hydrogen, with their lengths:
C2: H10 1.089, C13 1.538, C23 1.543, H24 1.092
C4: H3 1.074, C15 1.353, O16 1.362
C5: C13 1.531, H14 1.094, C20 1.538, H22 1.090
C11: O16 1.366, C17 1.358, C20 1.483
C13: C2 1.538, C5 1.531, H8 1.097, Si25 1.868
C15: C4 1.353, C17 1.433, H18 1.075
O16: C4 1.362, C11 1.366
C17: H7 1.076, C11 1.358, C15 1.433
C20: C5 1.538, H6 1.092, C11 1.483, C23 1.552
C23: C2 1.543, H19 1.089, C20 1.552, H21 1.088
Si25: H1 1.478, H9 1.478, H12 1.479, C13 1.868

Aromatic bonds: C4:C15, C4:O16, C11:O16, C11:C17, C15:C17

SMILES: [SiH3][C@@H]1CC[C@H](c2ccco2)C1

Atoms in the order of the SMILES: Si25, C13, C2, C23, C20, C11, C17, C15, C4, O16, C5


atom x y z
H1 1.784 3.530 -0.795
H2 -2.153 -1.150 0.608
S3 0.547 3.144 -1.124
H4 -0.038 -2.661 1.157
C5 0.706 1.573 -0.381
O6 0.907 -0.936 0.796
H7 -1.505 -1.809 -0.893
C8 -1.268 -1.611 0.156
O9 -0.934 -2.796 0.817
C10 -0.313 0.665 -0.420
O11 1.860 1.341 0.213
C12 -0.138 -0.609 0.206
H13 -1.237 0.905 -0.922
H14 1.784 0.415 0.582

Bonds of each atom but hydrogen, with their lengths:
S3: H1 1.337, C5 1.745
C5: S3 1.745, C10 1.365, O11 1.318
O6: C12 1.244
C8: H2 1.095, H7 1.094, O9 1.397, C12 1.511
O9: H4 0.968, C8 1.397
C10: C5 1.365, C12 1.430, H13 1.079
O11: C5 1.318, H14 1.000
C12: O6 1.244, C8 1.511, C10 1.430

Double bonds: C5=C10, O6=C12

SMILES: O=C(/C=C(\O)S)CO

Atoms in the order of the SMILES: O6, C12, C10, C5, O11, S3, C8, O9


atom x y z
H1 1.096 -0.676 1.180
H2 0.687 3.552 0.888
H3 -1.390 -1.446 -1.585
H4 -1.064 2.029 1.806
C5 -0.450 -1.997 -1.637
B6 -0.703 0.262 0.609
C7 0.527 -0.624 0.236
C8 0.228 -2.030 -0.274
H9 1.464 2.054 1.386
H10 0.185 -1.500 -2.372
H11 -1.339 2.251 0.124
H12 -0.670 -2.998 -2.005
H13 -1.766 -0.264 0.787
H14 1.203 -0.101 -0.449
H15 -0.421 -2.543 0.439
H16 1.147 2.354 -0.314
C17 0.741 2.482 0.689
C18 -0.621 1.808 0.827
H19 1.146 -2.617 -0.339

Bonds of each atom but hydrogen, with their lengths:
C5: H3 1.091, C8 1.523, H10 1.091, H12 1.089
B6: C7 1.561, H13 1.199, C18 1.563
C7: H1 1.103, B6 1.561, C8 1.525, H14 1.095
C8: C5 1.523, C7 1.525, H15 1.092, H19 1.092
C17: H2 1.090, H9 1.092, H16 1.090, C18 1.526
C18: H4 1.097, B6 1.563, H11 1.098, C17 1.526

SMILES: CCBCCC

Atoms in the order of the SMILES: C17, C18, B6, C7, C8, C5